# Conformers, computed (gas phase, atoms numbered as in the SMILES, hydrogens last, ±0.004 eV)

## NCc1cccc(/C=C/CC(=O)O)c1

conformer,shape,energy above the lowest (eV)
1,H15-N1-C2-C3 -65°; N1-C2-C3-C4 140°; C6-C7-C8-C9 15°; C8-C9-C10-C11 129°; C9-C10-C11-O12 13°,0.000
2,H15-N1-C2-C3 57°; N1-C2-C3-C4 82°; C6-C7-C8-C9 -174°; C8-C9-C10-C11 130°; C9-C10-C11-O12 16°,0.005
3,H15-N1-C2-C3 57°; N1-C2-C3-C4 88°; C6-C7-C8-C9 -162°; C8-C9-C10-C11 132°; C9-C10-C11-O12 10°,0.005
4,H15-N1-C2-C3 -58°; N1-C2-C3-C4 91°; C6-C7-C8-C9 15°; C8-C9-C10-C11 130°; C9-C10-C11-O12 16°,0.005

## NCc1cccc(/C=C\CC(=O)O)c1

conformer,shape,energy above the lowest (eV)
1,H15-N1-C2-C3 -62°; N1-C2-C3-C4 -119°; C6-C7-C8-C9 137°; C8-C9-C10-C11 104°; C9-C10-C11-O12 -114°,0.000
2,H15-N1-C2-C3 177°; N1-C2-C3-C4 -47°; C6-C7-C8-C9 39°; C8-C9-C10-C11 -105°; C9-C10-C11-O12 105°,0.057
3,H15-N1-C2-C3 65°; N1-C2-C3-C4 46°; C6-C7-C8-C9 137°; C8-C9-C10-C11 104°; C9-C10-C11-O12 -21°,0.070
4,H15-N1-C2-C3 -60°; N1-C2-C3-C4 -98°; C6-C7-C8-C9 134°; C8-C9-C10-C11 104°; C9-C10-C11-O12 -22°,0.070
5,H15-N1-C2-C3 -58°; N1-C2-C3-C4 88°; C6-C7-C8-C9 38°; C8-C9-C10-C11 146°; C9-C10-C11-O12 11°,0.073

## N=C(CS)OC(F)(F)F

conformer,shape,energy above the lowest (eV)
1,N1-C2-C3-S4 -4°; C2-C3-S4-H13 -76°; N1-C2-O5-C6 -1°; C2-O5-C6-F7 62°,0.000
2,N1-C2-C3-S4 106°; C2-C3-S4-H13 -65°; N1-C2-O5-C6 -6°; C2-O5-C6-F7 65°,0.087
3,N1-C2-C3-S4 0°; C2-C3-S4-H13 -179°; N1-C2-O5-C6 -1°; C2-O5-C6-F7 62°,0.107
4,N1-C2-C3-S4 -2°; C2-C3-S4-H13 -77°; N1-C2-O5-C6 144°; C2-O5-C6-F7 -166°,0.184
5,N1-C2-C3-S4 1°; C2-C3-S4-H13 179°; N1-C2-O5-C6 -179°; C2-O5-C6-F7 60°,0.307

## CCOc1ccc(NN)c(NC)n1

conformer,shape,energy above the lowest (eV)
1,C1-C2-O3-C4 180°; C2-O3-C4-C5 -180°; C6-C7-N8-N9 -12°; C7-N8-N9-H22 82°; C7-C10-N11-C12 171°,0.000
2,C1-C2-O3-C4 80°; C2-O3-C4-C5 -178°; C6-C7-N8-N9 13°; C7-N8-N9-H22 -82°; C7-C10-N11-C12 -172°,0.017
3,C1-C2-O3-C4 -180°; C2-O3-C4-C5 -178°; C6-C7-N8-N9 -6°; C7-N8-N9-H22 153°; C7-C10-N11-C12 170°,0.034
4,C1-C2-O3-C4 80°; C2-O3-C4-C5 -177°; C6-C7-N8-N9 -8°; C7-N8-N9-H22 155°; C7-C10-N11-C12 171°,0.050
5,C1-C2-O3-C4 -179°; C2-O3-C4-C5 180°; C6-C7-N8-N9 25°; C7-N8-N9-H22 -86°; C7-C10-N11-C12 -72°,0.108